# Reaction enthalpies from bond strengths (calculated, gas phase, 298.15 K, bond dissociation enthalpies in kJ/mol, from a machine-learned potential, ±2 kJ/mol)

NCCOC(=O)NCBr + methane (C) -> bromomethane (CBr) + CNC(=O)OCCN: ΔH 24.9 kJ/mol
  broken: Br-C in NCCOC(=O)NCBr 273.8, C-H in methane (C) 438.0
  formed: Br-C in bromomethane (CBr) 293.5, C-H in CNC(=O)OCCN 393.4